Reaction thermochemistry (computed, isolated molecules, 298.15 K, machine-learned potential, ±2 kJ/mol):

{"reaction": "CC(C[SiH3])N=O + ClCl ⇌ CC(Cl)(C[SiH3])N=O + Cl", "type": "chlorination of a saturated carbon", "heat_of_reaction_kj_per_mol": -126.6, "delta_g_kj_per_mol": -121.0}
{"reaction": "CC(C[SiH3])N=O + ClCl ⇌ CC(N=O)C([SiH3])Cl + Cl", "type": "chlorination of a saturated carbon", "heat_of_reaction_kj_per_mol": -110.6, "delta_g_kj_per_mol": -105.9}
{"reaction": "CC(C[SiH3])N=O + C ⇌ CCN=O + CC[SiH3]", "type": "exchange of groups with methane", "heat_of_reaction_kj_per_mol": 22.4, "delta_g_kj_per_mol": 15.8}
{"reaction": "CC(F)N=O + ClCl ⇌ O=NC(F)CCl + Cl", "type": "chlorination of a saturated carbon", "heat_of_reaction_kj_per_mol": -99.4, "delta_g_kj_per_mol": -98.0}
{"reaction": "CC(F)N=O + C ⇌ CC + O=NCF", "type": "exchange of groups with methane", "heat_of_reaction_kj_per_mol": 35.7, "delta_g_kj_per_mol": 32.5}
{"reaction": "CC(F)N=O + ClCl ⇌ CC(F)(Cl)N=O + Cl", "type": "chlorination of a saturated carbon", "heat_of_reaction_kj_per_mol": -122.5, "delta_g_kj_per_mol": -120.0}
{"reaction": "CC(N=O)C(C)(C)C + C ⇌ CC + CC(C)(C)CN=O", "type": "exchange of groups with methane", "heat_of_reaction_kj_per_mol": 17.9, "delta_g_kj_per_mol": 13.4}
{"reaction": "CC(N=O)C(C)(C)C + ClCl ⇌ CC(C)(C)C(C)(Cl)N=O + Cl", "type": "chlorination of a saturated carbon", "heat_of_reaction_kj_per_mol": -124.6, "delta_g_kj_per_mol": -119.0}
{"reaction": "CC(N=O)C(C)(C)C + ClCl ⇌ CC(N=O)C(C)(C)CCl + Cl", "type": "chlorination of a saturated carbon", "heat_of_reaction_kj_per_mol": -117.7, "delta_g_kj_per_mol": -115.4}
{"reaction": "CC(N=O)C(C)(C)C + C ⇌ CC + CC(C)C(C)N=O", "type": "exchange of groups with methane", "heat_of_reaction_kj_per_mol": 17.4, "delta_g_kj_per_mol": 11.2}
{"reaction": "CC(N=O)C(F)(F)F + ClCl ⇌ CC(Cl)(N=O)C(F)(F)F + Cl", "type": "chlorination of a saturated carbon", "heat_of_reaction_kj_per_mol": -104.8, "delta_g_kj_per_mol": -100.8}
{"reaction": "CC(N=O)C(F)(F)F + ClCl ⇌ O=NC(CCl)C(F)(F)F + Cl", "type": "chlorination of a saturated carbon", "heat_of_reaction_kj_per_mol": -100.2, "delta_g_kj_per_mol": -98.6}
{"reaction": "CC(N=O)C(F)(F)F + C ⇌ CC + O=NCC(F)(F)F", "type": "exchange of groups with methane", "heat_of_reaction_kj_per_mol": 26.2, "delta_g_kj_per_mol": 21.8}
{"reaction": "CC(N=O)C(F)F + C ⇌ CC + O=NCC(F)F", "type": "exchange of groups with methane", "heat_of_reaction_kj_per_mol": 25.8, "delta_g_kj_per_mol": 20.7}
{"reaction": "CC(N=O)C(F)F + ClCl ⇌ CC(Cl)(N=O)C(F)F + Cl", "type": "chlorination of a saturated carbon", "heat_of_reaction_kj_per_mol": -114.1, "delta_g_kj_per_mol": -110.9}
{"reaction": "CC(N=O)C(F)F + ClCl ⇌ O=NC(CCl)C(F)F + Cl", "type": "chlorination of a saturated carbon", "heat_of_reaction_kj_per_mol": -102.4, "delta_g_kj_per_mol": -99.7}
{"reaction": "CC(N=O)C(N)=O + ClCl ⇌ CC(Cl)(N=O)C(N)=O + Cl", "type": "chlorination of a saturated carbon", "heat_of_reaction_kj_per_mol": -116.2, "delta_g_kj_per_mol": -112.4}
{"reaction": "CC(N=O)C(N)=O + O ⇌ CC(N=O)C(=O)O + N", "type": "hydrolysis of the C(=O)-N bond", "heat_of_reaction_kj_per_mol": 16.0, "delta_g_kj_per_mol": 15.4}
{"reaction": "CC(N=O)C(N)=O + C ⇌ CC + NC(=O)CN=O", "type": "exchange of groups with methane", "heat_of_reaction_kj_per_mol": 24.3, "delta_g_kj_per_mol": 20.1}
{"reaction": "CC(N=O)C(N)=O + ClCl ⇌ NC(=O)C(CCl)N=O + Cl", "type": "chlorination of a saturated carbon", "heat_of_reaction_kj_per_mol": -106.3, "delta_g_kj_per_mol": -103.9}